Calculated electron affinities of radicals (gas phase, 298.15 K, ±0.5 kcal/mol)

radical                      anion                         electron affinity (kcal/mol)
CCc1cccc(S(=O)(=O)[N]COC)c1  CCc1cccc(S(=O)(=O)[N-]COC)c1  77.8
[NH]CC1CCCCN1CN              [NH-]CC1CCCCN1CN              27.2
[NH]CN1CCCCC1CN              [NH-]CN1CCCCC1CN              31.9
[CH2]C(=O)OCOc1cccc(F)c1     [CH2-]C(=O)OCOc1cccc(F)c1     53.3
COC(=O)[CH]C(=O)NCC=O        COC(=O)[CH-]C(=O)NCC=O        68.2
COC(=O)CC(=O)[N]CC=O         COC(=O)CC(=O)[N-]CC=O         79.6
COC(=O)CC(=O)N[CH]C=O        COC(=O)CC(=O)N[CH-]C=O        45.4
C=CCC=CC(=O)[CH]C(C)C        C=CCC=CC(=O)[CH-]C(C)C        45.4